Calculated conformers (gas phase, atoms numbered as in the SMILES, hydrogens last, ±0.1 kcal/mol)

**COC(=O)[C@H](C)O**

conformer: shape, energy above the lowest (kcal/mol)
- 1: C1-O2-C3-O4 0°; O2-C3-C5-C6 -60°; C3-C5-O7-H15 1°; hydrogen bond O7-H···O4 2.05 Å, 0.00
- 2: C1-O2-C3-O4 0°; O2-C3-C5-C6 150°; C3-C5-O7-H15 -39°, 2.23
- 3: C1-O2-C3-O4 0°; O2-C3-C5-C6 98°; C3-C5-O7-H15 40°, 2.38

**CSCN(C=O)Cc1ccc(C(F)(F)F)cc1**

- 1: C1-S2-C3-N4 -64°; S2-C3-N4-C5 114°; C3-N4-C5-O6 177°; C3-N4-C7-C8 -75°; N4-C7-C8-C9 107°, 0.00
- 2: C1-S2-C3-N4 62°; S2-C3-N4-C5 -114°; C3-N4-C5-O6 -178°; C3-N4-C7-C8 74°; N4-C7-C8-C9 -112°, 0.03
- 3: C1-S2-C3-N4 58°; S2-C3-N4-C5 -120°; C3-N4-C5-O6 -179°; C3-N4-C7-C8 -94°; N4-C7-C8-C9 -68°, 0.59
- 4: C1-S2-C3-N4 -162°; S2-C3-N4-C5 -110°; C3-N4-C5-O6 -175°; C3-N4-C7-C8 71°; N4-C7-C8-C9 66°, 2.34

**C=C[C@H]1[C@H]([C@H](O[C@]23NCO[C@H]2C[C@H]3CO)C(C)C)CCN[C@@H]1CO**

- 1: C1-C2-C3-C4 126°; C3-C4-C5-O6 -97°; C4-C5-O6-C7 133°; C5-O6-C7-N8 161°; C12-C13-C14-O15 42°; C2 on C3 equatorial; C5 on C4 equatorial; C23 on C22 equatorial; hydrogen bond O15-H···N8 1.99 Å; hydrogen bond O24-H···N21 2.19 Å, 0.00
- 2: C1-C2-C3-C4 -61°; C3-C4-C5-O6 -86°; C4-C5-O6-C7 136°; C5-O6-C7-N8 61°; C12-C13-C14-O15 45°; C2 on C3 equatorial; C5 on C4 equatorial; C23 on C22 equatorial; hydrogen bond N8-H···O15 2.02 Å, 3.89
- 3: C1-C2-C3-C4 -130°; C3-C4-C5-O6 -107°; C4-C5-O6-C7 177°; C5-O6-C7-N8 -34°; C12-C13-C14-O15 54°; C2 on C3 axial; C5 on C4 axial; C23 on C22 axial; hydrogen bond N8-H···O15 2.03 Å; hydrogen bond O24-H···N21 2.15 Å, 5.14
- 4: C1-C2-C3-C4 -92°; C3-C4-C5-O6 50°; C4-C5-O6-C7 103°; C5-O6-C7-N8 66°; C12-C13-C14-O15 48°; C2 on C3 equatorial; C5 on C4 equatorial; C23 on C22 equatorial; hydrogen bond O15-H···N8 2.02 Å; hydrogen bond O24-H···N21 2.19 Å, 6.00
- 5: C1-C2-C3-C4 116°; C3-C4-C5-O6 167°; C4-C5-O6-C7 116°; C5-O6-C7-N8 -19°; C12-C13-C14-O15 -65°; C2 on C3 axial; C5 on C4 axial; C23 on C22 axial; hydrogen bond O24-H···N21 2.13 Å, 6.80